# Conformers, computed (isolated molecules, atoms numbered as in the SMILES, hydrogens last, machine-learned potential, ±0.1 kcal/mol)

## C=C[C@@H](NN)[C@@H](C)c1ccc(F)cc1C(F)F

conformer: shape | relative energy (kcal/mol)
1: C1-C2-C3-N4 -24°; C2-C3-N4-N5 -71°; C3-N4-N5-H23 -34°; C2-C3-C6-C7 58°; C3-C6-C8-C9 -67° | 0.00
2: C1-C2-C3-N4 125°; C2-C3-N4-N5 -66°; C3-N4-N5-H23 84°; C2-C3-C6-C7 -175°; C3-C6-C8-C9 -56° | 1.92
3: C1-C2-C3-N4 19°; C2-C3-N4-N5 74°; C3-N4-N5-H23 -71°; C2-C3-C6-C7 65°; C3-C6-C8-C9 -60° | 2.38
4: C1-C2-C3-N4 120°; C2-C3-N4-N5 -144°; C3-N4-N5-H23 31°; C2-C3-C6-C7 -175°; C3-C6-C8-C9 -61° | 2.94
5: C1-C2-C3-N4 119°; C2-C3-N4-N5 -70°; C3-N4-N5-H23 -33°; C2-C3-C6-C7 59°; C3-C6-C8-C9 99° | 3.43

## C=C[C@@H](NN)[C@H](C)c1ccc(F)cc1C(F)F

1: C1-C2-C3-N4 112°; C2-C3-N4-N5 -67°; C3-N4-N5-H23 -163°; C2-C3-C6-C7 59°; C3-C6-C8-C9 83° | 0.00
2: C1-C2-C3-N4 100°; C2-C3-N4-N5 -67°; C3-N4-N5-H23 -163°; C2-C3-C6-C7 173°; C3-C6-C8-C9 58° | 0.70
3: C1-C2-C3-N4 -17°; C2-C3-N4-N5 -74°; C3-N4-N5-H23 82°; C2-C3-C6-C7 -69°; C3-C6-C8-C9 87° | 1.32
4: C1-C2-C3-N4 109°; C2-C3-N4-N5 59°; C3-N4-N5-H23 88°; C2-C3-C6-C7 177°; C3-C6-C8-C9 61° | 1.91
5: C1-C2-C3-N4 112°; C2-C3-N4-N5 36°; C3-N4-N5-H23 78°; C2-C3-C6-C7 58°; C3-C6-C8-C9 82° | 2.15